Calculated positions (Å) and forces (eV/Å, ±0.009), distorted molecules. Atoms in the order of the SMILES, hydrogens last

## C/C=C/[C@H](O)c1ccc(C)cc1

Energy above the relaxed shape: 2.111 eV

C1: at (3.935, 1.405, -1.004); force (-0.503, 2.676, -1.812)
C2: at (3.091, 0.793, -0.036); force (3.297, 3.316, 1.386)
C3: at (2.232, -0.076, -0.210); force (-6.529, -6.015, -4.722)
C4: at (1.292, -0.669, 0.755); force (1.973, -2.452, 3.031)
O5: at (1.583, -2.161, 0.884); force (-8.138, 2.576, -0.945)
C6: at (-0.154, -0.529, 0.554); force (-2.295, 1.452, -0.637)
C7: at (-0.769, 0.718, 0.915); force (-1.908, -1.996, -1.481)
C8: at (-2.165, 0.974, 0.601); force (3.694, -3.016, -0.161)
C9: at (-2.843, -0.040, -0.043); force (-2.914, -0.307, -0.645)
C10: at (-4.383, 0.190, -0.389); force (3.277, -2.960, -0.370)
C11: at (-2.274, -1.263, -0.402); force (0.299, 0.567, 0.762)
C12: at (-0.954, -1.508, -0.082); force (2.104, -1.503, -1.012)
H13: at (3.718, 1.076, -1.996); force (-0.161, -0.369, -0.689)
H14: at (3.801, 2.524, -1.033); force (0.011, -0.945, 0.180)
H15: at (4.948, 1.268, -0.837); force (2.034, -0.414, 0.502)
H16: at (3.183, 1.112, 0.942); force (0.459, 0.869, 2.112)
H17: at (1.941, -0.496, -1.282); force (1.009, 0.949, 1.900)
H18: at (1.538, -0.307, 1.782); force (-0.189, 0.216, -0.606)
H19: at (2.429, -2.301, 0.932); force (7.424, -0.780, 0.363)
H20: at (-0.181, 1.434, 1.391); force (0.786, 1.161, 0.722)
H21: at (-2.633, 1.851, 0.849); force (-0.920, 2.002, 0.621)
H22: at (-4.955, -0.745, -0.406); force (0.275, 0.220, 0.189)
H23: at (-4.387, 0.592, -1.351); force (-0.417, 0.932, -1.453)
H24: at (-4.708, 0.818, 0.331); force (-1.580, 2.107, 1.953)
H25: at (-2.895, -2.017, -0.853); force (0.013, -0.111, -0.188)
H26: at (-0.427, -2.477, -0.459); force (-1.102, 1.825, 1.000)

## NC(=O)CO[SiH2]C(F)F

Energy above the relaxed shape: 5.568 eV

N1: at (-2.365, 0.987, 0.110); force (-12.107, 4.313, -2.296)
C2: at (-1.270, 0.424, 0.236); force (3.604, 0.745, 0.334)
O3: at (-0.280, 0.970, 0.634); force (1.772, 2.175, 1.107)
C4: at (-1.240, -0.877, -0.208); force (2.609, -6.230, 8.041)
O5: at (0.110, -1.436, 0.499); force (-1.669, -0.406, -1.289)
Si6: at (1.614, -0.786, 0.707); force (-2.206, 0.050, 2.577)
C7: at (1.905, 0.565, -0.561); force (0.389, -15.555, -4.968)
F8: at (3.154, 0.200, -1.025); force (1.968, 0.144, 0.059)
F9: at (1.213, 0.377, -1.718); force (-1.634, 0.652, 0.061)
H10: at (-2.508, 2.039, 0.141); force (0.736, -2.110, 0.295)
H11: at (-3.452, 0.476, -0.279); force (4.963, 1.672, 1.591)
H12: at (-1.912, -1.494, 0.569); force (0.642, 0.753, -3.103)
H13: at (-0.927, -1.016, -1.132); force (-0.153, -1.068, -4.562)
H14: at (1.647, -0.176, 2.203); force (0.407, -0.584, -1.762)
H15: at (2.465, -2.021, 0.656); force (0.045, 0.721, -0.248)
H16: at (1.997, 1.383, -0.307); force (0.634, 14.727, 4.164)

## CC(C)OC(=O)Cc1ccco1

Energy above the relaxed shape: 0.401 eV

C1: at (1.712, 0.458, -2.575); force (-0.396, 1.705, -0.819)
C2: at (1.497, 0.931, -1.158); force (-0.651, -1.619, 0.205)
C3: at (2.602, 0.503, -0.223); force (0.766, 1.687, -1.077)
O4: at (0.294, 0.232, -0.635); force (0.616, -0.267, 0.196)
C5: at (-0.885, 0.748, -0.924); force (0.197, 2.061, -1.647)
O6: at (-1.016, 1.769, -1.603); force (-0.068, -1.278, 0.906)
C7: at (-2.046, -0.033, -0.392); force (1.739, -1.683, 0.245)
C8: at (-1.801, -0.529, 0.984); force (-0.021, -1.931, 0.847)
C9: at (-1.716, -1.826, 1.513); force (0.121, 3.304, 0.126)
C10: at (-1.459, -1.603, 2.909); force (0.026, -2.983, 0.654)
C11: at (-1.428, -0.296, 3.116); force (0.184, 0.888, 0.485)
O12: at (-1.616, 0.391, 1.986); force (-0.394, 0.062, -1.563)
H13: at (1.866, -0.596, -2.609); force (0.005, -0.778, -0.048)
H14: at (0.850, 0.774, -3.214); force (0.662, -0.474, 0.531)
H15: at (2.601, 0.961, -2.994); force (-0.261, -0.244, 0.197)
H16: at (1.258, 1.970, -1.119); force (0.108, 0.723, 0.050)
H17: at (3.536, 1.010, -0.527); force (-0.315, -0.272, -0.073)
H18: at (2.421, 0.856, 0.754); force (-0.394, 0.136, 1.217)
H19: at (2.782, -0.538, -0.230); force (-0.046, -1.084, -0.038)
H20: at (-2.194, -0.915, -1.045); force (0.032, 0.470, 0.299)
H21: at (-2.872, 0.583, -0.442); force (-1.815, 1.235, -0.164)
H22: at (-1.796, -2.730, 0.986); force (-0.101, -0.824, -0.480)
H23: at (-1.328, -2.398, 3.677); force (-0.136, 0.919, -0.758)
H24: at (-1.290, 0.311, 3.968); force (0.145, 0.252, 0.709)

## C#C[C@H]1C[C@@H]1C

Energy above the relaxed shape: 1.436 eV

C1: at (-2.912, 0.539, 1.027); force (-3.731, 0.769, 2.627)
C2: at (-1.877, 0.485, 0.451); force (4.379, -1.067, -3.332)
C3: at (-0.607, 0.251, -0.420); force (-0.621, 1.982, 6.334)
C4: at (0.601, 1.094, -0.003); force (-2.304, 2.758, 5.103)
C5: at (0.674, -0.293, 0.287); force (-2.702, -1.999, 0.519)
C6: at (1.459, -1.211, -0.533); force (-0.117, 0.515, -2.593)
H7: at (-3.830, 0.726, 1.655); force (1.763, -0.457, -1.292)
H8: at (-0.731, 0.166, -1.395); force (-0.687, -0.760, -4.120)
H9: at (1.256, 1.483, -0.674); force (1.495, 1.154, -2.015)
H10: at (0.419, 1.796, 1.008); force (0.507, -1.709, -3.093)
H11: at (0.330, -0.642, 1.266); force (0.771, 0.187, -0.124)
H12: at (2.471, -1.217, -0.262); force (1.410, -0.752, 0.928)
H13: at (1.571, -0.786, -1.577); force (-0.552, -0.351, 0.824)
H14: at (0.971, -2.172, -0.650); force (0.388, -0.271, 0.233)

## O=C(O)N(CF)C(F)(F)F

Energy above the relaxed shape: 1.198 eV

O1: at (-1.723, 0.992, 0.911); force (-3.062, 1.950, -0.033)
C2: at (-0.706, 0.426, 0.990); force (2.149, -1.699, -0.321)
O3: at (-0.206, -0.049, 2.124); force (0.559, -0.185, 0.582)
N4: at (0.074, 0.166, -0.133); force (-0.748, -0.006, -0.315)
C5: at (-0.589, 0.534, -1.396); force (6.763, -6.348, -0.773)
F6: at (-1.161, -0.638, -1.895); force (-0.428, 0.796, -0.015)
C7: at (1.245, -0.734, -0.099); force (-3.536, 2.320, 3.728)
F8: at (2.121, -0.181, 0.662); force (1.923, 0.946, 2.831)
F9: at (0.950, -1.910, 0.461); force (0.100, -0.187, -1.264)
F10: at (1.779, -0.712, -1.208); force (1.243, -1.926, -5.371)
H11: at (-0.808, 0.230, 2.829); force (0.109, -0.089, -0.274)
H12: at (-1.195, 1.266, -1.304); force (-4.427, 4.473, 0.995)
H13: at (0.234, 0.783, -2.095); force (-0.643, -0.046, 0.230)

## C=C(C#CC)/C=C/C

Energy above the relaxed shape: 2.071 eV

C1: at (-1.338, 2.223, -0.523); force (-2.327, -3.620, 0.550)
C2: at (-0.635, 1.034, -0.293); force (-0.752, 3.551, -0.737)
C3: at (-1.284, -0.103, 0.135); force (-3.600, -7.703, 2.918)
C4: at (-1.796, -1.231, 0.558); force (5.933, 12.391, -4.616)
C5: at (-2.324, -2.319, 1.046); force (-4.940, -7.041, 2.421)
C6: at (0.787, 1.048, -0.478); force (2.162, 2.297, -0.507)
C7: at (1.651, 0.057, -0.176); force (0.313, 5.086, -2.863)
C8: at (3.091, 0.125, -0.409); force (-0.625, 3.735, 0.929)
H9: at (-0.922, 3.076, -0.945); force (0.896, 1.264, -0.423)
H10: at (-2.484, 2.148, -0.481); force (1.924, 0.359, 0.116)
H11: at (-3.367, -2.178, 1.524); force (1.587, 0.065, -0.355)
H12: at (-2.606, -3.026, 0.217); force (0.422, 0.299, 0.548)
H13: at (-1.711, -2.914, 1.751); force (-0.194, 0.461, -0.279)
H14: at (1.185, 2.107, -0.835); force (-0.661, -2.391, 0.575)
H15: at (1.217, -0.730, 0.183); force (-2.077, -4.972, 2.114)
H16: at (3.382, 1.185, -0.730); force (-0.307, -1.530, 0.342)
H17: at (3.446, -0.557, -1.073); force (0.971, -1.974, -1.930)
H18: at (3.501, -0.049, 0.541); force (1.276, -0.278, 1.199)

## C=C[C@H](C)C[C@@H](Br)C=C

Energy above the relaxed shape: 6.917 eV

C1: at (0.010, -1.139, -2.268); force (5.206, 2.863, 3.858)
C2: at (0.965, -0.528, -1.235); force (0.217, -8.706, -5.104)
C3: at (0.648, 0.461, -0.315); force (4.632, 3.377, -0.089)
C4: at (1.725, 1.664, -0.603); force (1.301, -1.767, 5.908)
C5: at (0.460, 0.278, 1.092); force (4.534, -7.914, 0.103)
C6: at (-0.579, -0.892, 1.408); force (3.772, 2.205, 1.456)
Br7: at (-0.357, -1.378, 3.273); force (0.444, -0.491, 0.740)
C8: at (-1.895, -0.259, 1.379); force (1.674, -3.178, -2.788)
C9: at (-2.640, -0.812, 0.445); force (-5.392, 4.003, -1.201)
H10: at (0.503, -1.870, -3.016); force (-1.674, 1.451, 1.198)
H11: at (-0.802, -0.410, -2.204); force (-0.665, -1.059, -1.367)
H12: at (1.998, -1.232, -1.110); force (-2.584, 2.340, -0.104)
H13: at (-0.113, 0.972, -0.602); force (-5.747, 2.716, -2.496)
H14: at (1.433, 2.587, 0.052); force (0.715, -1.570, -1.434)
H15: at (2.773, 1.208, -0.233); force (-2.106, 1.194, -0.193)
H16: at (1.972, 1.851, -1.567); force (-0.274, 0.812, -3.123)
H17: at (0.652, 1.054, 1.642); force (-0.932, 4.863, 3.219)
H18: at (1.758, -0.051, 1.447); force (-3.244, -0.318, -0.726)
H19: at (-0.215, -1.780, 0.795); force (-1.531, 1.169, 0.612)
H20: at (-2.085, 0.731, 1.667); force (-0.030, 0.742, 1.256)
H21: at (-2.526, -1.557, -0.384); force (-0.010, 0.554, 1.553)
H22: at (-3.589, 0.064, 0.463); force (1.693, -3.285, -1.277)

## CO[C@H]1CC[C@H]([N+](=O)[O-])C1

Energy above the relaxed shape: 0.427 eV

C1: at (-2.487, -1.473, -0.302); force (0.674, 1.075, 1.636)
O2: at (-1.551, -0.673, 0.463); force (0.367, -0.912, -0.319)
C3: at (-0.147, -0.992, 0.160); force (-2.245, 0.226, -0.844)
C4: at (0.193, -0.334, -1.169); force (3.253, 0.259, 1.239)
C5: at (0.268, 1.144, -0.793); force (-1.930, 1.571, -0.567)
C6: at (0.755, 1.222, 0.678); force (-0.493, -0.757, -1.455)
N7: at (2.153, 1.683, 0.661); force (0.953, 0.546, 1.973)
O8: at (2.964, 1.034, 0.033); force (0.159, -0.094, -0.591)
O9: at (2.454, 2.630, 1.408); force (-0.441, -0.525, -0.851)
C10: at (0.647, -0.234, 1.170); force (1.291, -0.397, 0.931)
H11: at (-3.456, -1.291, 0.158); force (0.004, 0.054, -0.270)
H12: at (-2.239, -2.506, -0.179); force (0.133, -0.778, -0.122)
H13: at (-2.460, -1.178, -1.326); force (-0.207, 0.081, -0.855)
H14: at (-0.025, -2.087, 0.123); force (0.107, 0.362, 0.378)
H15: at (-0.482, -0.526, -1.944); force (-0.832, -0.443, -1.161)
H16: at (1.270, -0.651, -1.438); force (-1.681, 0.245, 0.075)
H17: at (-0.782, 1.624, -0.845); force (1.517, -0.867, 0.216)
H18: at (0.868, 1.751, -1.492); force (-0.027, -0.363, 0.441)
H19: at (0.215, 1.929, 1.269); force (-0.230, 0.317, 0.287)
H20: at (0.220, -0.312, 2.175); force (0.061, 0.045, -0.257)
H21: at (1.660, -0.684, 1.186); force (-0.431, 0.353, 0.115)